**Geometry and vibrations (calculated, gas phase, Å, at the energy minimum)**

**FC/C=C/C=C\C=C/c1ccc(F)cc1, C13H12F2**

Harmonic vibrations (cm^-1): 21, 36, 54, 73, 93, 138, 181, 197, 222, 234, 306, 335, 379, 415, 425, 432, 495, 555, 576, 642, 655, 700, 724, 756, 779, 796, 832, 845, 849, 870, 944, 963, 970, 984, 994, 1018, 1027, 1034, 1043, 1113, 1123, 1154, 1178, 1212, 1238, 1265, 1272, 1273, 1292, 1318, 1328, 1335, 1400, 1426, 1436, 1479, 1508, 1549, 1614, 1635, 1656, 1672, 1703, 3038, 3079, 3151, 3152, 3154, 3177, 3182, 3184, 3198, 3200, 3216, 3217
Zero-point energy: 134.0 kcal/mol
Entropy at 298.15 K (vibrations below 60 cm^-1 counted as 60): 498.7 J/(mol K)
Rotational constants (GHz): 2.188, 0.165, 0.156

27
FC/C=C/C=C\C=C/c1ccc(F)cc1 C13H12F2
H 2.4541 0.9559 1.0718
H -1.4000 -0.2867 1.6512
C 2.0438 2.1654 -0.6679
C 0.7836 0.1535 0.1042
H 1.3930 2.3218 -1.5172
C -1.7707 -1.2539 1.3440
H 4.3753 4.0663 -1.8002
H 0.7064 -0.6160 0.8611
C -0.1690 0.1007 -0.9870
C -2.8260 -3.7089 0.5575
C 3.0625 3.0143 -0.4822
C -1.2550 -0.6958 -1.0547
F -3.2741 -4.1868 2.8123
H -3.2452 -4.6633 0.2764
C 3.3741 4.1637 -1.3763
C -2.2752 -2.1242 2.3029
C 1.7820 1.0556 0.2271
H 0.0348 0.7193 -1.8513
H -2.2867 -1.8662 3.3513
C -2.3233 -2.8244 -0.3868
H -2.3494 -3.0947 -1.4340
C -1.7695 -1.5947 -0.0128
H -1.8137 -0.6973 -1.9836
C -2.7860 -3.3407 1.8903
F 2.4801 4.2398 -2.4284
H 3.3231 5.1082 -0.8313
H 3.7308 2.8891 0.3634

**FC/C=C/C=C\C=C\c1ccc(F)cc1, C13H12F2**

Harmonic vibrations (cm^-1): 13, 37, 46, 73, 107, 133, 159, 193, 218, 236, 261, 330, 368, 392, 418, 441, 465, 532, 553, 638, 651, 664, 718, 753, 800, 823, 828, 845, 872, 881, 945, 951, 960, 974, 992, 1013, 1032, 1043, 1054, 1115, 1124, 1175, 1179, 1227, 1248, 1271, 1273, 1286, 1295, 1318, 1325, 1341, 1354, 1423, 1438, 1462, 1509, 1550, 1624, 1640, 1655, 1676, 1704, 3038, 3079, 3141, 3148, 3151, 3168, 3177, 3183, 3196, 3199, 3217, 3218
Zero-point energy: 133.7 kcal/mol
Entropy at 298.15 K (vibrations below 60 cm^-1 counted as 60): 503.5 J/(mol K)
Rotational constants (GHz): 1.258, 0.180, 0.158

27
FC/C=C/C=C\C=C\c1ccc(F)cc1 C13H12F2
H 1.7257 0.2753 -2.0566
C 1.1338 -0.9080 2.7221
H 2.3514 -1.4838 4.3398
H -1.8458 0.3670 -0.7016
H -0.0783 -0.1031 0.3778
C -2.5709 1.4279 -3.8056
C -1.6838 0.6659 -1.7273
H -3.7754 1.0581 -2.0797
H 0.2360 -2.3996 5.4242
C -1.3158 1.4305 -4.3813
F -0.9661 -1.0915 4.4966
C 2.2044 -0.8042 1.7517
H -1.1970 1.7307 -5.4114
H 3.1996 -1.0390 2.1108
H 0.4534 -0.6975 5.8553
C 0.8339 -0.0882 -0.2044
C 0.2779 -1.3844 5.0252
H 0.7577 1.0387 -4.0372
C 1.3466 -1.2618 3.9959
H 2.9609 -0.4103 -0.1572
C -2.7762 1.0501 -2.4887
C -0.3910 0.6561 -2.2676
F -3.6281 1.8009 -4.5446
C 2.0679 -0.4447 0.4564
H 0.1201 -0.6929 2.4132
C -0.2329 1.0422 -3.6023
C 0.7918 0.2657 -1.5032

**CC(=O)NCC(=O)NCc1ccccc1, C11H14N2O2**

Harmonic vibrations (cm^-1): 18, 37, 50, 76, 86, 109, 121, 170, 216, 250, 302, 335, 357, 405, 410, 459, 490, 502, 578, 609, 628, 639, 649, 713, 736, 774, 792, 830, 858, 863, 884, 938, 991, 994, 1008, 1018, 1022, 1027, 1050, 1064, 1099, 1109, 1121, 1173, 1200, 1233, 1246, 1265, 1302, 1317, 1336, 1367, 1371, 1384, 1408, 1474, 1479, 1487, 1490, 1495, 1532, 1553, 1583, 1632, 1652, 1724, 1751, 3047, 3078, 3093, 3127, 3140, 3160, 3163, 3170, 3180, 3189, 3197, 3206, 3513, 3645
Zero-point energy: 151.2 kcal/mol
Entropy at 298.15 K (vibrations below 60 cm^-1 counted as 60): 503.7 J/(mol K)
Rotational constants (GHz): 0.801, 0.532, 0.418

29
CC(=O)NCC(=O)NCc1ccccc1 C11H14N2O2
C 0.8862 -1.3921 2.2626
H 1.3403 -1.0694 3.1891
C -1.7042 1.6879 0.0917
H 2.7930 0.5940 -2.2820
O 0.2018 0.7823 -2.4462
O -1.9637 1.9185 1.2613
C 0.9441 -2.7375 0.2678
C 1.5374 -2.3191 1.4543
H -1.0207 3.6661 -0.3335
N 0.4708 2.2855 -0.7813
C 2.3172 0.8093 -1.3301
H 2.2573 -0.1179 -0.7584
H 2.9117 1.5303 -0.7737
H -0.7499 -2.5495 -1.0352
N -1.9891 0.5223 -0.5426
H 1.4425 -3.4606 -0.3627
H -2.8629 -0.3903 1.0903
C -0.9291 2.6765 -0.7691
C -2.2495 -0.6784 0.2406
C 0.9128 1.2829 -1.5841
H -2.8129 -1.3743 -0.3782
H 2.4974 -2.7179 1.7510
H 1.0338 2.5390 0.0110
C -0.9536 -1.2996 0.6974
C -0.2944 -2.2280 -0.1069
H -1.2873 2.6832 -1.7959
H -0.8583 -0.1551 2.5059
C -0.3527 -0.8839 1.8869
H -1.5178 0.3960 -1.4302

**COC(=O)CC(=O)[C@H](O)[S@](C)=O, C6H10O5S**

Harmonic vibrations (cm^-1): 25, 35, 50, 109, 127, 144, 162, 192, 208, 228, 244, 290, 311, 339, 379, 385, 431, 529, 554, 614, 666, 694, 710, 798, 862, 923, 946, 966, 986, 1035, 1096, 1124, 1180, 1186, 1209, 1217, 1238, 1280, 1325, 1338, 1381, 1437, 1445, 1457, 1473, 1481, 1498, 1508, 1752, 1789, 3017, 3052, 3070, 3103, 3133, 3155, 3158, 3166, 3188, 3672
Zero-point energy: 104.5 kcal/mol
Entropy at 298.15 K (vibrations below 60 cm^-1 counted as 60): 488.8 J/(mol K)
Rotational constants (GHz): 1.408, 0.490, 0.438

22
COC(=O)CC(=O)[C@H](O)[S@](C)=O C6H10O5S
S -0.3583 -0.9717 -2.3364
H 2.6949 0.9871 3.3011
H 3.3810 -0.3315 2.3347
H -2.4475 -1.8918 -2.8505
C -2.1541 -0.9807 -2.3358
C 2.6170 -0.0695 3.0610
O -0.6060 1.6532 -2.4082
C -0.1244 0.6949 -1.5308
O 1.7469 1.0723 0.8642
H 0.9534 0.7701 -1.3906
H -2.5297 -0.9916 -1.3150
O -1.8345 1.4514 -0.1178
C -0.3617 -0.1080 0.9286
C 1.0124 0.2879 1.4098
O 0.0843 -2.0148 -1.3740
H -1.3787 2.0376 -1.9653
C -0.8456 0.7514 -0.2029
O 1.3142 -0.3622 2.5353
H 2.7090 -0.6761 3.9536
H -2.5122 -0.1108 -2.8813
H -1.0697 -0.0564 1.7522
H -0.2907 -1.1408 0.5681

**C#CCC(=O)c1cccc(C=C)c1, C12H10O**

Harmonic vibrations (cm^-1): 31, 53, 71, 107, 143, 158, 214, 260, 323, 342, 402, 420, 436, 465, 499, 557, 585, 651, 653, 660, 695, 716, 751, 826, 878, 909, 933, 939, 957, 976, 1007, 1015, 1017, 1053, 1080, 1111, 1184, 1188, 1229, 1299, 1306, 1328, 1338, 1353, 1459, 1469, 1470, 1520, 1625, 1652, 1682, 1747, 2178, 3051, 3121, 3151, 3158, 3177, 3199, 3208, 3216, 3245, 3465
Zero-point energy: 112.8 kcal/mol
Entropy at 298.15 K (vibrations below 60 cm^-1 counted as 60): 457.3 J/(mol K)
Rotational constants (GHz): 1.034, 0.677, 0.439

23
C#CCC(=O)c1cccc(C=C)c1 C12H10O
H -1.1489 3.3280 1.5657
H 0.0763 3.4199 -2.4779
C -0.1139 3.1614 -1.4662
C -1.8882 -1.1397 0.8151
C -0.1584 -2.5366 -0.1024
H 0.1859 -3.5135 -0.4165
O -2.6557 1.4121 1.6436
C -1.5474 1.2899 1.1694
C -0.3376 2.8750 -0.3176
C 0.6954 -1.4411 -0.2364
C -1.0410 -0.0327 0.7044
H 0.2961 2.3139 1.6020
C 2.8244 -0.6663 -1.2889
C 0.2407 -0.1891 0.1876
H 0.8985 0.6636 0.1055
H 2.3656 -2.6613 -0.8839
H -2.8782 -0.9971 1.2225
H -2.0898 -3.2483 0.5036
C 2.0299 -1.6325 -0.8197
C -0.6337 2.5115 1.0648
H 3.7908 -0.9042 -1.7070
C -1.4424 -2.3878 0.4147
H 2.5316 0.3748 -1.2824

**C=CO[C@H](/C=C/S)S(C)(=O)=O, C6H10O3S2**

Harmonic vibrations (cm^-1): 34, 50, 64, 105, 126, 145, 170, 208, 229, 262, 280, 294, 312, 334, 381, 442, 518, 550, 640, 687, 696, 784, 801, 862, 871, 924, 956, 971, 972, 977, 994, 1041, 1149, 1173, 1204, 1257, 1283, 1316, 1340, 1347, 1364, 1374, 1435, 1453, 1465, 1673, 1700, 2702, 3019, 3066, 3172, 3176, 3184, 3188, 3198, 3206, 3280
Zero-point energy: 97.8 kcal/mol
Entropy at 298.15 K (vibrations below 60 cm^-1 counted as 60): 481.9 J/(mol K)
Rotational constants (GHz): 1.027, 0.560, 0.405

21
C=CO[C@H](/C=C/S)S(C)(=O)=O C6H10O3S2
C 0.4074 2.2302 -0.5157
H 1.4016 1.8463 -0.3321
H -1.0405 0.8962 2.0940
S 0.3407 3.9742 -0.5095
C 1.2950 -1.6796 -0.8446
O 0.8811 -0.4404 -0.4128
C -0.4436 -0.0917 -0.6905
C 2.5643 -2.0435 -0.7209
H -1.6157 1.7426 -0.9057
C -0.9248 -0.1831 2.0802
S -1.5536 -0.8173 0.5595
H -1.5264 -0.6482 2.8574
O -2.8615 -0.2778 0.3209
H 3.2989 -1.3861 -0.2817
H 2.8657 -3.0202 -1.0605
H 0.5221 -2.3135 -1.2555
H 0.1168 -0.4767 2.1733
C -0.6089 1.3913 -0.7226
O -1.3450 -2.2366 0.5416
H -0.9696 4.0863 -0.7569
H -0.8040 -0.5521 -1.6179